## Acidities (computed, gas phase, 298.15 K, ±0.6 kcal/mol)

### COC(=O)C1CCCC(N)O1

ion formed: atom | deprotonation enthalpy (kcal/mol)
- COC(=O)[C-]1CCCC(N)O1: C | 369.9

### COC(=O)C1CCCC(NC(C)=O)O1

- COC(=O)C1CCCC([N-]C(C)=O)O1: N | 351.5
- COC(=O)[C-]1CCCC(NC(C)=O)O1: C | 362.4
- [CH2-]C(=O)NC1CCCC(C(=O)OC)O1: C | 373.1

### COC(=O)C1CCCC(OC(C)=O)O1

- [CH2-]C(=O)OC1CCCC(C(=O)OC)O1: C | 365.2
- COC(=O)[C-]1CCCC(OC(C)=O)O1: C | 367.9